Conformers of OC[C@H]1C[C@@]2(/C=N/O)CCCC[C@]2(/N=N/c2ccncn2)S1, calculated (gas phase, atoms numbered as in the SMILES, hydrogens last, from a machine-learned potential, ±0.4 kJ/mol)

conformer,shape,relative energy (kJ/mol)
1,H23-O1-C2-C3 -55°; O1-C2-C3-C4 -45°; C4-C5-C6-N7 97°; C6-N7-O8-H30 -179°; C12-C13-N14-N15 -27°; C4 on C5 equatorial; C6 on C5 axial; N14 on C13 axial; S22 on C13 equatorial; hydrogen bond O1-H···N21 2.18 Å,0.00
2,H23-O1-C2-C3 67°; O1-C2-C3-C4 -178°; C4-C5-C6-N7 23°; C6-N7-O8-H30 178°; C12-C13-N14-N15 -28°; C4 on C5 equatorial; C6 on C5 axial; N14 on C13 axial; S22 on C13 equatorial,10.59
3,H23-O1-C2-C3 -52°; O1-C2-C3-C4 -62°; C4-C5-C6-N7 -123°; C6-N7-O8-H30 -179°; C12-C13-N14-N15 -72°; C4 on C5 equatorial; C6 on C5 axial; N14 on C13 axial; S22 on C13 equatorial,18.96
4,H23-O1-C2-C3 -46°; O1-C2-C3-C4 -58°; C4-C5-C6-N7 -121°; C6-N7-O8-H30 -179°; C12-C13-N14-N15 -120°; C4 on C5 equatorial; C6 on C5 axial; N14 on C13 axial; S22 on C13 equatorial; hydrogen bond O1-H···N15 2.17 Å,20.01
5,H23-O1-C2-C3 -56°; O1-C2-C3-C4 -63°; C4-C5-C6-N7 18°; C6-N7-O8-H30 179°; C12-C13-N14-N15 -39°,21.94